Computed electron affinities of radicals (isolated molecules, 298.15 K, machine-learned potential, ±0.5 kcal/mol)

| radical | anion | electron affinity (kcal/mol) |
| --- | --- | --- |
| C=CC1C[C](N)C(=O)O1 | C=CC1C[C-](N)C(=O)O1 | 27.9 |
| C=CC1CC([NH])C(=O)O1 | C=CC1CC([NH-])C(=O)O1 | 36.5 |
| C=C[C]1CC(N(C)C)OC1=O | C=C[C-]1CC(N(C)C)OC1=O | 44.2 |
| C=CC1C[C](Cl)C(=O)O1 | C=CC1C[C-](Cl)C(=O)O1 | 47.0 |
| C=C[C]1CC(Cl)OC1=O | C=C[C-]1CC(Cl)OC1=O | 52.0 |